**Isomers of C7H7F3O3 (computed, isolated molecules, 298.15 K, ±1 kJ/mol)**

| isomer | ΔH relative to the lowest isomer listed (kJ/mol) |
| --- | --- |
| O=C(O)CC(=O)/C=C/CC(F)(F)F | 0 |
| O=C(O)CC(=O)/C=C\CC(F)(F)F | 3 |